Calculated bond strengths of CC(C)(C)C1CC(CO)OC1=O (gas phase, 298.15 K, from a machine-learned potential, ±2 kJ/mol):

bond: radicals formed; bond dissociation enthalpy (kJ/mol)
C-C: methyl radical, [CH3] + C[C](C)C1CC(CO)OC1=O; 363
C-C: tert-butyl radical, C[C](C)C + O=C1[CH]CC(CO)O1; 341
C-C: CC(C)(C)C1C[CH]OC1=O + [CH2]O; 367
C-O: [CH2]C1CC(C(C)(C)C)C(=O)O1 + hydroxyl radical, [OH]; 404
C-H: [CH2]C(C)(C)C1CC(CO)OC1=O + hydrogen atom, [H]; 428
C-H: CC(C)(C)[C]1CC(CO)OC1=O + hydrogen atom, [H]; 382
C-H: CC(C)(C)C1[CH]C(CO)OC1=O + hydrogen atom, [H]; 414
C-H: CC(C)(C)C1C[C](CO)OC1=O + hydrogen atom, [H]; 406
C-H: CC(C)(C)C1CC([CH]O)OC1=O + hydrogen atom, [H]; 402
O-H: CC(C)(C)C1CC(C[O])OC1=O + hydrogen atom, [H]; 450